**Computed isomers (gas phase, 298.15 K)**

C13H15N (±0.01 eV)

isomer: relative enthalpy (eV)
C=C/C=C(/c1ccc(N)cc1)C1CC1: 0.000
C=C/C=C(\c1ccc(N)cc1)C1CC1: 0.033

C7H16N2O (±0.009 eV)

NC[C@@H]1CCC[C@H](CO)N1: 0.000
NC[C@@H]1CCC[C@@H](CO)N1: 0.130

C12H11F3O2S (±0.03 eV)

CSC(=O)CCC(=O)c1ccc(C(F)(F)F)cc1: 0.000
O=C(C[C@@H]1CO1)SCc1ccc(C(F)(F)F)cc1: 1.331

C9H13NO4S3 (±0.03 eV)

CS(=O)(=O)c1csc2c1[C@@H](S(C)(=O)=O)CCN2: 0.000
CSc1cccc(S(=O)(=O)NCS(C)(=O)=O)c1: 0.072
CSCNS(=O)(=O)c1cccc(S(C)(=O)=O)c1: 0.166

C16H21N (±0.012 eV)

C=C[C@@H](N/C=C/C1CCC1)c1ccc(C)cc1: 0.000
C=C[C@@H](N/C=C\C1CCC1)c1ccc(C)cc1: 0.016

C11H21FN4 (±0.011 eV)

CN(C)[C@@H](/N=N/[C@@H]1CCCCN1)C1(F)CC1: 0.000
CN(C)[C@@H](/N=N/[C@H]1CCCCN1)C1(F)CC1: 0.028

C8H17NO3Si (±0.02 eV)

C[Si](C)(C)CC(=O)NCCC(=O)O: 0.000
CC(=O)NC[C@@H](C(=O)O)[Si](C)(C)C: 0.046
C[Si](C)(C)CC(=O)C[C@@H](O)C(N)=O: 0.481
CC(=O)N[C@@H](O)C(=O)C[Si](C)(C)C: 0.621
CC(=O)OCC(=O)NC[Si](C)(C)C: 0.715
C[Si](C)(C)CC(=O)OC(=O)CCN: 0.747
COC(=O)CC(=O)NC[Si](C)(C)C: 0.761
CC(=O)OCN(C=O)C[Si](C)(C)C: 0.921
CC(=O)NCC(=O)[C@@H](O)[Si](C)(C)C: 0.997
CO/C(C[Si](C)(C)C)=N/CC(=O)O: 1.139
COC(=O)CN(C=O)C[Si](C)(C)C: 1.245
CO/C(CC(=O)O)=N/C[Si](C)(C)C: 1.415

C13H19NO (±0.011 eV)

Cc1cccc2c1C[C@@H](NO)[C@@H]2C(C)C: 0.000
Cc1cccc2c1C[C@@H](NO)[C@H]2C(C)C: 0.095